Distorted molecules, calculated positions (Å) and forces (kcal/mol/Å, ±0.2). Atoms in the order of the SMILES, hydrogens last

**C=C[C@H](OC(=O)Cc1ccccc1)[C@@H]1CO1**

Energy above the relaxed shape: 12.7 kcal/mol

{"atoms": ["C", "C", "C", "O", "C", "O", "C", "C", "C", "C", "C", "C", "C", "C", "C", "O", "H", "H", "H", "H", "H", "H", "H", "H", "H", "H", "H", "H", "H", "H"],
 "positions": [[1.08, 4.082, 1.428], [0.132, 3.153, 1.353], [0.437, 1.688, 1.327], [-0.02, 1.131, 0.082], [0.898, 1.016, -0.896], [2.048, 1.357, -0.796], [0.283, 0.361, -2.109], [-0.055, -1.079, -1.806], [-1.344, -1.448, -1.431], [-1.633, -2.768, -1.102], [-0.632, -3.732, -1.142], [0.659, -3.371, -1.516], [0.945, -2.052, -1.846], [-0.267, 0.957, 2.439], [-0.864, -0.365, 2.27], [-1.678, 0.817, 2.322], [2.128, 3.809, 1.451], [0.837, 5.134, 1.459], [-0.918, 3.418, 1.312], [1.512, 1.529, 1.411], [1.002, 0.434, -2.92], [-0.621, 0.908, -2.378], [-2.12, -0.696, -1.384], [-2.839, -3.097, -0.755], [-0.856, -4.758, -0.887], [1.441, -4.115, -1.55], [1.95, -1.769, -2.133], [0.073, 1.252, 3.427], [-0.954, -1.013, 3.131], [-0.824, -0.841, 1.3]],
 "forces": [[1.0, 0.5, 0.0], [-0.5, -0.4, -0.1], [-0.5, -0.2, 0.0], [0.3, 0.0, -0.6], [0.8, 0.5, 1.4], [-0.9, -0.2, -0.5], [-1.0, -0.1, -0.7], [1.6, -1.0, -0.1], [-5.8, -0.3, 1.6], [-79.9, -21.5, 22.8], [-4.5, -3.8, 1.7], [-0.7, 1.0, 0.1], [0.1, 1.0, -0.3], [0.2, -0.3, 0.3], [0.0, 0.7, -0.1], [0.3, 0.0, 0.1], [-0.5, 0.1, 0.0], [-0.1, 0.0, 0.0], [0.1, 0.0, 0.1], [0.1, 0.0, 0.1], [-0.1, -0.2, 0.3], [0.6, -0.3, 0.1], [0.0, 0.3, -0.2], [89.6, 24.5, -25.7], [0.4, 0.7, -0.2], [-0.3, -0.2, 0.0], [0.1, 0.0, 0.0], [-0.2, 0.0, -0.3], [-0.1, -0.1, 0.1], [0.0, -0.2, -0.2]]}

**O=[N+]([O-])[C@H]1C=CCC[C@@H]1c1ccco1**

Energy above the relaxed shape: 6.2 kcal/mol

{"atoms": ["O", "N", "O", "C", "C", "C", "C", "C", "C", "C", "C", "C", "C", "O", "H", "H", "H", "H", "H", "H", "H", "H", "H", "H", "H"],
 "positions": [[-2.121, 0.715, 1.719], [-1.145, 1.388, 1.467], [-1.152, 2.61, 1.509], [0.136, 0.71, 1.089], [0.795, 0.156, 2.33], [1.336, -1.064, 2.351], [1.484, -1.945, 1.184], [1.123, -1.235, -0.117], [-0.133, -0.356, 0.042], [-0.58, 0.191, -1.24], [-1.799, 0.215, -1.881], [-1.588, 0.969, -3.085], [-0.325, 1.386, -3.025], [0.306, 0.971, -1.925], [0.717, 1.521, 0.634], [0.712, 0.786, 3.212], [1.815, -1.349, 3.314], [2.474, -2.393, 1.148], [0.779, -2.786, 1.372], [0.949, -1.913, -0.91], [1.985, -0.58, -0.428], [-0.943, -1.025, 0.42], [-2.679, -0.28, -1.55], [-2.349, 1.212, -3.836], [0.3, 1.972, -3.727]],
 "forces": [[-5.6, -18.2, 2.4], [-9.3, 16.6, 1.8], [10.6, 2.3, -1.6], [12.2, 3.7, -5.7], [-16.7, 4.0, -7.5], [23.9, 22.1, 37.9], [-23.1, -20.3, -6.5], [23.1, 33.6, 13.9], [-4.9, -32.8, 15.7], [-31.3, 16.0, -10.0], [32.6, -3.1, 3.2], [-41.7, -3.4, -1.2], [35.5, 36.0, -42.9], [9.4, -15.8, 12.2], [-0.4, -3.1, 5.6], [5.2, -4.9, -1.1], [-11.0, -1.9, -18.4], [2.4, 1.6, -1.1], [8.7, 4.9, -7.9], [-2.6, -18.4, -17.7], [-17.1, -12.2, 5.6], [10.5, 13.3, -4.5], [-9.7, -4.7, 2.9], [15.0, -4.3, 8.7], [-15.7, -11.2, 16.2]]}

**C/C(S)=C/CCO**

Energy above the relaxed shape: 112.9 kcal/mol

{"atoms": ["C", "C", "S", "C", "C", "C", "O", "H", "H", "H", "H", "H", "H", "H", "H", "H", "H"],
 "positions": [[-0.879, 0.471, -2.246], [0.069, 0.547, -0.975], [1.804, 0.473, -1.122], [-0.518, 0.547, 0.176], [0.167, 0.377, 1.424], [0.62, -0.989, 1.898], [-0.492, -1.982, 1.866], [-1.691, 0.614, -1.937], [-0.508, 1.57, -2.855], [-0.619, -0.199, -2.947], [1.737, 1.02, -2.386], [-1.538, 0.489, 0.432], [1.127, 0.789, 1.3], [-0.265, 0.862, 2.451], [1.146, -1.08, 2.805], [1.255, -1.421, 1.079], [-0.923, -1.943, 1.231]],
 "forces": [[336.9, 117.1, -52.6], [-26.7, -20.1, -84.9], [-0.7, 10.9, -32.2], [-31.0, -19.4, 66.6], [31.2, 19.9, 126.2], [-50.3, -68.3, -106.5], [276.9, -9.9, 421.1], [-283.8, 33.6, 89.6], [-30.9, -64.9, 33.9], [9.1, -65.7, -44.3], [9.2, -8.6, 19.0], [-37.2, 2.7, -29.5], [34.2, 31.5, 3.6], [8.3, -13.3, -65.5], [1.9, 5.6, 27.4], [4.1, 14.4, 18.2], [-251.1, 34.5, -389.9]]}

**FC(F)[SiH2]OC[C@H]1CO1**

Energy above the relaxed shape: 6.2 kcal/mol

{"atoms": ["F", "C", "F", "Si", "O", "C", "C", "C", "O", "H", "H", "H", "H", "H", "H", "H", "H"],
 "positions": [[1.713, -1.111, -2.063], [2.03, -0.255, -1.039], [3.402, -0.146, -1.018], [1.493, -1.001, 0.633], [-0.079, -1.452, 0.654], [-1.167, -0.584, 0.902], [-1.459, 0.265, -0.293], [-1.89, 1.651, -0.133], [-0.401, 1.317, -0.517], [1.627, 0.723, -1.295], [2.288, -2.221, 0.818], [1.758, 0.009, 1.676], [-0.954, 0.066, 1.756], [-2.03, -1.207, 1.142], [-1.708, -0.261, -1.206], [-2.466, 2.122, -0.919], [-2.022, 2.053, 0.863]],
 "forces": [[0.0, -0.3, -0.1], [0.5, 0.3, -0.3], [0.7, -0.4, 0.1], [0.9, 2.2, -0.8], [-2.9, -0.2, 0.0], [1.4, -0.4, 1.0], [25.7, 21.4, -6.1], [39.4, -14.9, -10.7], [-77.9, -6.6, 19.6], [0.7, -0.9, 0.1], [-0.3, -0.1, 0.1], [0.0, -0.4, 0.0], [-0.1, -0.2, -0.3], [-0.3, 0.1, 0.0], [-0.2, 0.1, 0.4], [6.2, 0.2, -1.2], [6.2, 0.1, -1.7]]}

**Cc1ccc(-c2ccc(S(C)(=O)=O)o2)cc1**

Energy above the relaxed shape: 163.8 kcal/mol

{"atoms": ["C", "C", "C", "C", "C", "C", "C", "C", "C", "S", "C", "O", "O", "O", "C", "C", "H", "H", "H", "H", "H", "H", "H", "H", "H", "H", "H", "H"],
 "positions": [[-4.688, -0.695, 1.58], [-3.226, -0.56, 1.219], [-2.352, -1.239, 0.797], [-0.964, -0.94, 0.483], [-0.629, 0.448, 0.672], [0.721, 0.644, 0.231], [1.44, 1.906, 0.372], [2.869, 1.747, -0.104], [2.608, 0.46, -0.676], [3.906, -0.694, -1.321], [3.292, -1.037, -2.978], [3.904, -2.115, -0.772], [5.004, 0.338, -1.407], [1.603, -0.279, -0.331], [-1.42, 1.314, 1.231], [-2.856, 0.918, 1.705], [-5.542, -0.378, 0.868], [-4.978, -0.165, 2.527], [-4.791, -1.734, 1.858], [-2.655, -2.214, 0.855], [-0.381, -1.817, 0.031], [1.025, 2.905, 0.668], [3.727, 2.373, -0.37], [2.315, -1.391, -2.976], [3.103, 0.077, -3.372], [3.958, -1.542, -3.551], [-1.15, 2.317, 1.401], [-3.427, 1.727, 1.98]],
 "forces": [[-33.6, -21.5, 11.4], [-243.4, 373.7, 174.5], [258.4, -179.8, -105.3], [-62.1, 2.7, 6.6], [89.0, -175.4, -72.8], [66.1, 122.5, 24.2], [13.8, -12.7, -9.2], [-101.9, -73.2, -38.0], [141.9, -11.9, 5.3], [13.4, -2.4, -11.1], [-24.2, 142.7, 21.8], [14.2, 95.4, -7.7], [-33.0, -74.2, 6.7], [-92.7, 28.9, 20.8], [-178.6, 35.2, 85.8], [150.6, -79.8, -115.7], [44.5, -15.5, 11.6], [18.4, -5.2, -19.7], [-18.8, -13.9, -4.8], [-3.7, -73.2, -23.8], [-9.8, 46.2, 20.1], [5.5, -34.0, -1.0], [-15.7, -5.2, 10.2], [-33.9, -30.8, 10.7], [19.4, -53.0, 8.2], [45.5, -34.9, -33.6], [10.5, 22.7, 3.9], [-39.5, 26.8, 20.8]]}

**O=C[C@H](Br)CC(F)F**

Energy above the relaxed shape: 15.7 kcal/mol

{"atoms": ["O", "C", "C", "Br", "C", "C", "F", "F", "H", "H", "H", "H", "H"],
 "positions": [[-2.214, 1.205, 0.794], [-1.77, 0.135, 1.123], [-0.487, -0.43, 0.557], [0.629, -0.82, 2.116], [0.197, 0.51, -0.408], [1.42, -0.092, -1.044], [1.928, 0.777, -1.95], [1.115, -1.088, -1.64], [-2.272, -0.501, 1.868], [-0.681, -1.404, 0.112], [0.471, 1.435, 0.096], [-0.506, 0.76, -1.203], [2.209, -0.354, -0.341]],
 "forces": [[-0.3, -0.3, 0.4], [0.1, -0.1, -0.6], [1.0, 1.5, -1.0], [0.0, -0.2, 0.3], [0.9, 15.1, 10.5], [43.3, 140.6, 102.6], [9.9, 22.1, -7.3], [-57.3, -190.3, -114.5], [-0.3, -0.1, 0.3], [-0.8, -0.7, 0.3], [-2.6, 0.4, 0.6], [0.2, -0.3, -0.7], [5.8, 12.4, 9.0]]}

**COC(=O)/C=C\[C@H](O)C1CC1**

Energy above the relaxed shape: 11.3 kcal/mol

{"atoms": ["C", "O", "C", "O", "C", "C", "C", "O", "C", "C", "C", "H", "H", "H", "H", "H", "H", "H", "H", "H", "H", "H", "H"],
 "positions": [[4.153, -1.528, 0.164], [3.43, -0.329, -0.252], [2.095, -0.465, -0.155], [1.551, -1.424, 0.281], [1.438, 0.811, -0.639], [0.187, 1.081, -0.468], [-0.867, 0.207, 0.293], [-1.103, -1.014, -0.4], [-2.12, 0.977, 0.495], [-3.389, 0.221, 0.706], [-3.227, 0.953, -0.622], [3.84, -2.361, -0.419], [5.212, -1.297, -0.023], [3.953, -1.689, 1.202], [2.068, 1.485, -1.179], [-0.21, 1.976, -0.873], [-0.427, -0.032, 1.259], [-0.344, -1.513, -0.322], [-1.989, 1.906, 1.075], [-3.396, -0.83, 0.691], [-4.174, 0.646, 1.381], [-3.014, 0.369, -1.442], [-3.73, 1.916, -0.744]],
 "forces": [[13.1, 34.5, -8.5], [2.8, -19.6, 0.6], [16.8, 64.9, -18.1], [-18.4, -37.5, 13.3], [59.5, -37.4, -1.4], [-76.1, -15.9, 27.1], [38.4, 1.7, -17.2], [-68.0, 47.9, -6.0], [-29.2, 1.6, -11.1], [-35.2, 42.9, 8.2], [16.3, 33.3, 71.0], [-6.0, -14.1, -8.7], [-12.2, -2.8, 4.0], [0.7, -5.9, 12.9], [8.6, 4.3, -3.6], [-6.1, 18.5, -7.8], [0.6, -0.6, 6.7], [58.9, -36.0, 8.2], [-2.2, -12.0, -11.6], [6.2, -23.3, -3.3], [22.8, -8.0, -12.2], [8.6, -22.8, -39.4], [0.2, -13.8, -2.9]]}

**C=C(C)/C=C/C=C\C=C\N**

Energy above the relaxed shape: 3.6 kcal/mol

{"atoms": ["C", "C", "C", "C", "C", "C", "C", "C", "C", "N", "H", "H", "H", "H", "H", "H", "H", "H", "H", "H", "H", "H", "H"],
 "positions": [[-2.627, 0.907, -3.187], [-1.982, 0.817, -2.012], [-2.492, 1.524, -0.789], [-0.767, 0.024, -1.907], [-0.046, -0.148, -0.779], [1.155, -0.948, -0.726], [1.913, -1.165, 0.373], [1.678, -0.655, 1.703], [2.503, -0.94, 2.727], [2.404, -0.429, 4.011], [-2.256, 0.396, -4.065], [-3.459, 1.442, -3.282], [-3.402, 2.074, -1.015], [-2.71, 0.811, 0.009], [-1.75, 2.224, -0.407], [-0.43, -0.462, -2.818], [-0.379, 0.334, 0.132], [1.464, -1.41, -1.655], [2.792, -1.791, 0.26], [0.818, -0.02, 1.884], [3.369, -1.57, 2.561], [1.506, -0.044, 4.252], [2.772, -1.019, 4.737]],
 "forces": [[73.0, -47.0, 8.3], [1.6, -1.0, -0.5], [-0.3, -0.9, -0.3], [0.3, -0.3, 0.6], [-0.3, 0.2, -0.2], [0.0, 0.1, 0.5], [0.4, -0.5, 0.1], [0.3, -0.2, 0.3], [-0.7, 0.4, -0.8], [0.2, -0.3, 0.3], [1.3, -0.6, 0.6], [-75.9, 48.9, -8.6], [-0.2, 0.2, 0.0], [0.1, 0.4, -0.2], [0.1, 0.2, 0.1], [-0.2, 0.2, 0.2], [0.2, -0.1, -0.1], [0.2, -0.2, -0.4], [-0.4, 0.3, 0.0], [0.0, 0.0, 0.1], [0.2, -0.1, 0.1], [0.0, 0.0, 0.0], [-0.1, 0.2, 0.0]]}